Relaxed molecules, computed positions (Å). Atoms in the order of the SMILES, hydrogens last

COOc1ccc(C=O)cc1

19
COOc1ccc(C=O)cc1
C 1.173 0.117 3.286
O 0.008 0.746 2.777
O 0.433 1.439 1.587
C 0.051 0.755 0.465
C -0.670 -0.437 0.480
C -0.992 -1.034 -0.729
C -0.611 -0.453 -1.936
C -0.957 -1.085 -3.220
O -1.575 -2.120 -3.332
C 0.106 0.745 -1.926
C 0.442 1.355 -0.731
H 0.842 -0.361 4.206
H 1.547 -0.632 2.588
H 1.943 0.854 3.503
H -0.974 -0.873 1.417
H -1.551 -1.959 -0.753
H -0.610 -0.539 -4.116
H 0.400 1.200 -2.863
H 0.994 2.282 -0.703

Double bond: C8=O9
Aromatic bonds: C4:C5, C4:C11, C5:C6, C6:C7, C7:C10, C10:C11

C[Si](C)(C)[C@@H]1C(=O)N[C@@H]1c1ccccc1

32
C[Si](C)(C)[C@@H]1C(=O)N[C@@H]1c1ccccc1
C 0.643 -1.821 1.277
Si 0.396 -0.020 1.690
C 0.252 0.176 3.539
C 1.807 1.005 1.024
C -1.263 0.610 1.026
C -2.407 -0.399 1.169
O -2.957 -0.955 2.083
N -2.591 -0.455 -0.192
C -1.662 0.638 -0.491
C -0.627 0.362 -1.543
C -0.328 -0.930 -1.965
C 0.663 -1.148 -2.917
C 1.363 -0.076 -3.459
C 1.060 1.220 -3.050
C 0.068 1.435 -2.103
H 1.466 -2.223 1.871
H 0.885 -1.970 0.226
H -0.251 -2.403 1.513
H 1.133 -0.223 4.046
H -0.625 -0.360 3.905
H 0.149 1.225 3.823
H 1.646 2.069 1.204
H 2.738 0.722 1.518
H 1.936 0.860 -0.049
H -1.501 1.545 1.537
H -3.386 -0.791 -0.711
H -2.179 1.569 -0.732
H -0.872 -1.764 -1.543
H 0.888 -2.157 -3.235
H 2.131 -0.246 -4.199
H 1.593 2.060 -3.474
H -0.167 2.445 -1.788

Double bond: C6=O7
Aromatic bonds: C10:C11, C10:C15, C11:C12, C12:C13, C13:C14, C14:C15

CC(=O)O[C@@H]1CC[C@@H](C(N)=O)C1=O

24
CC(=O)O[C@@H]1CC[C@@H](C(N)=O)C1=O
C -2.558 -2.567 -1.363
C -1.717 -1.455 -0.821
O -1.727 -0.311 -1.199
O -0.920 -1.892 0.175
C -0.062 -0.908 0.741
C -0.719 0.155 1.611
C 0.304 1.298 1.587
C 0.813 1.321 0.147
C 2.161 2.002 -0.031
N 2.741 1.803 -1.241
O 2.632 2.706 0.840
C 0.744 -0.130 -0.302
O 1.260 -0.620 -1.277
H -3.182 -2.189 -2.165
H -1.912 -3.361 -1.730
H -3.175 -2.980 -0.568
H 0.661 -1.480 1.326
H -1.652 0.473 1.150
H -0.927 -0.206 2.615
H -0.120 2.250 1.892
H 1.140 1.088 2.255
H 0.096 1.839 -0.499
H 3.677 2.151 -1.353
H 2.442 1.014 -1.791

Double bonds: C2=O3, C9=O11, C12=O13

C8 [C@@H]: H22, C9, C12 clockwise seen from C7